A distorted molecule, calculated positions (Å) and forces (kcal/mol/Å, ±0.2). Atoms in the order of the SMILES, hydrogens last

C[C@H]1C[C@H]1/C=C/c1ccc(N)cc1:

Energy above the relaxed shape: 6.5 kcal/mol

atom x y z Fx Fy Fz
C1 1.593 2.840 -1.638 0.0 0.5 0.4
C2 0.528 3.600 -0.897 0.1 -0.1 -0.1
C3 -0.920 3.294 -1.156 -0.2 -0.2 -0.5
C4 -0.312 2.920 0.166 0.5 -0.3 0.8
C5 -0.067 1.512 0.552 -0.4 1.4 -0.4
C6 -0.693 0.451 0.029 2.9 1.5 1.8
C7 -0.465 -0.956 0.372 -30.9 -7.9 -20.0
C8 -1.423 -1.902 -0.140 122.5 -47.5 89.8
C9 -1.199 -3.270 0.216 -19.5 29.2 -17.4
C10 -0.129 -3.692 1.004 -2.0 7.2 -2.6
N11 0.006 -5.032 1.373 -1.2 -1.0 -0.2
C12 0.777 -2.732 1.466 0.1 0.1 0.0
C13 0.612 -1.394 1.152 -5.4 -4.0 -2.9
H14 1.302 1.800 -1.772 0.0 -0.4 -0.1
H15 2.539 2.855 -1.095 -0.2 -0.1 -0.2
H16 1.762 3.274 -2.623 0.1 0.1 -0.1
H17 0.761 4.637 -0.694 0.0 0.0 0.0
H18 -1.123 2.494 -1.855 0.1 0.3 0.2
H19 -1.631 4.105 -1.178 0.0 0.0 0.1
H20 -0.574 3.563 0.997 -0.1 0.2 -0.1
H21 0.678 1.362 1.327 -0.1 0.0 -0.1
H22 -1.466 0.624 -0.714 0.3 0.4 0.1
H23 -2.195 -1.619 -0.704 -66.3 24.1 -48.4
H24 -1.913 -3.996 -0.150 0.5 -4.1 0.9
H25 0.949 -5.306 1.593 0.2 0.2 -0.2
H26 -0.422 -5.680 0.733 0.1 0.1 0.1
H27 1.617 -3.043 2.074 0.0 0.1 0.0
H28 1.342 -0.682 1.512 -1.0 0.4 -0.8